**Conformers (calculated, isolated molecules, atoms numbered as in the SMILES, hydrogens last, from a machine-learned potential, ±0.004 eV)**

C[Si](C)(C)[C@@H]1C[C@H]1/C=C/[SiH3]:

{"conformer": "1", "shape": "C1-Si2-C5-C6 158°; C6-C7-C8-C9 83°", "relative_energy_ev": 0.000}
{"conformer": "2", "shape": "C1-Si2-C5-C6 154°; C6-C7-C8-C9 35°", "relative_energy_ev": 0.001}
{"conformer": "3", "shape": "C1-Si2-C5-C6 22°; C6-C7-C8-C9 -12°", "relative_energy_ev": 0.008}

C[Si](C)(C)[C@@H]1C[C@H]1/C=C\[SiH3]:

{"conformer": "1", "shape": "C1-Si2-C5-C6 -85°; C6-C7-C8-C9 -152°", "relative_energy_ev": 0.000}
{"conformer": "2", "shape": "C1-Si2-C5-C6 -89°; C6-C7-C8-C9 102°", "relative_energy_ev": 0.105}
{"conformer": "3", "shape": "C1-Si2-C5-C6 26°; C6-C7-C8-C9 -42°", "relative_energy_ev": 0.113}
{"conformer": "4", "shape": "C1-Si2-C5-C6 -76°; C6-C7-C8-C9 148°", "relative_energy_ev": 0.115}
{"conformer": "5", "shape": "C1-Si2-C5-C6 40°; C6-C7-C8-C9 52°", "relative_energy_ev": 0.161}

CN(C)[C@@H]1C[C@H](C2CC2)C(=O)O1:

{"conformer": "1", "shape": "C1-N2-C4-C5 62°; C5-C6-C7-C8 157°", "relative_energy_ev": 0.000}
{"conformer": "2", "shape": "C1-N2-C4-C5 62°; C5-C6-C7-C8 -159°", "relative_energy_ev": 0.005}
{"conformer": "3", "shape": "C1-N2-C4-C5 63°; C5-C6-C7-C8 -39°", "relative_energy_ev": 0.015}
{"conformer": "4", "shape": "C1-N2-C4-C5 177°; C5-C6-C7-C8 156°", "relative_energy_ev": 0.085}
{"conformer": "5", "shape": "C1-N2-C4-C5 -74°; C5-C6-C7-C8 156°", "relative_energy_ev": 0.145}

CS[C@@H]1CCC[C@@H](S)C1:

{"conformer": "1", "shape": "C1-S2-C3-C4 -167°; C6-C7-S8-H21 63°; S2 on C3 axial; S8 on C7 equatorial", "relative_energy_ev": 0.000}
{"conformer": "2", "shape": "C1-S2-C3-C4 -71°; C6-C7-S8-H21 62°; S2 on C3 axial; S8 on C7 equatorial", "relative_energy_ev": 0.013}
{"conformer": "3", "shape": "C1-S2-C3-C4 -166°; C6-C7-S8-H21 -63°; S2 on C3 equatorial; S8 on C7 axial", "relative_energy_ev": 0.028}
{"conformer": "4", "shape": "C1-S2-C3-C4 59°; C6-C7-S8-H21 -175°; S2 on C3 equatorial; S8 on C7 axial", "relative_energy_ev": 0.053}
{"conformer": "5", "shape": "C1-S2-C3-C4 62°; C6-C7-S8-H21 -61°; S2 on C3 equatorial; S8 on C7 axial", "relative_energy_ev": 0.061}

COC(=O)CC(=O)OC(=O)Cc1ccc(Cl)cc1:

{"conformer": "1", "shape": "C1-O2-C3-O4 2°; O2-C3-C5-C6 173°; C3-C5-C6-O7 136°; C5-C6-O8-C9 -22°; C6-O8-C9-O10 -28°", "relative_energy_ev": 0.000}
{"conformer": "2", "shape": "C1-O2-C3-O4 1°; O2-C3-C5-C6 -170°; C3-C5-C6-O7 130°; C5-C6-O8-C9 -22°; C6-O8-C9-O10 -29°", "relative_energy_ev": 0.003}
{"conformer": "3", "shape": "C1-O2-C3-O4 0°; O2-C3-C5-C6 -55°; C3-C5-C6-O7 130°; C5-C6-O8-C9 177°; C6-O8-C9-O10 142°", "relative_energy_ev": 0.006}
{"conformer": "4", "shape": "C1-O2-C3-O4 -3°; O2-C3-C5-C6 -91°; C3-C5-C6-O7 5°; C5-C6-O8-C9 157°; C6-O8-C9-O10 140°", "relative_energy_ev": 0.021}
{"conformer": "5", "shape": "C1-O2-C3-O4 2°; O2-C3-C5-C6 53°; C3-C5-C6-O7 -134°; C5-C6-O8-C9 164°; C6-O8-C9-O10 139°", "relative_energy_ev": 0.066}

O=C(Nc1ccc2c(c1)CCCC2)N[C@@H]1CCCc2ccccc21:

{"conformer": "1", "shape": "O1-C2-N3-C4 -164°; C2-N3-C4-C5 45°; O1-C2-N14-C15 25°; C2-N14-C15-C16 -146°", "relative_energy_ev": 0.000}
{"conformer": "2", "shape": "O1-C2-N3-C4 -173°; C2-N3-C4-C5 125°; O1-C2-N14-C15 6°; C2-N14-C15-C16 -137°", "relative_energy_ev": 0.013}
{"conformer": "3", "shape": "O1-C2-N3-C4 0°; C2-N3-C4-C5 -16°; O1-C2-N14-C15 9°; C2-N14-C15-C16 -88°", "relative_energy_ev": 0.017}
{"conformer": "4", "shape": "O1-C2-N3-C4 3°; C2-N3-C4-C5 -175°; O1-C2-N14-C15 -148°; C2-N14-C15-C16 55°", "relative_energy_ev": 0.019}
{"conformer": "5", "shape": "O1-C2-N3-C4 5°; C2-N3-C4-C5 8°; O1-C2-N14-C15 -146°; C2-N14-C15-C16 54°", "relative_energy_ev": 0.024}